Reaction energies, computed (gas phase, 298.15 K, machine-learned potential, ±0.04 eV)

reaction,ΔH (eV),ΔG (eV)
NCc1ccc2c(OCCl)c[nH]c2c1 + Cl = COc1c[nH]c2cc(CN)ccc12 + ClCl,1.333,1.284
COc1c[nH]c2c(Cl)c(CN)ccc12 + Cl = COc1c[nH]c2cc(CN)ccc12 + ClCl,1.354,1.312
Nc1ccc(C2NC2c2ccc([N+](=O)[O-])s2)cc1 + O = Nc1ccc(C2NC2c2cccs2)cc1 + O[N+](=O)[O-],1.134,1.066
Nc1ccc(C2NC2(Cl)c2cccs2)cc1 + Cl = Nc1ccc(C2NC2c2cccs2)cc1 + ClCl,1.314,1.273
C=CC + COC(=O)c1cccc(C#N)c1 = C=CCOC(=O)c1cccc(C#N)c1 + C,-0.158,-0.053
C=CCOC(=O)c1cc(C#N)cc([N+](=O)[O-])c1 + O = C=CCOC(=O)c1cccc(C#N)c1 + O[N+](=O)[O-],1.165,1.113